# Effects of one substituent, computed (gas phase, 298.15 K, ±2 kJ/mol)

## Bond dissociation enthalpy

substituent	molecule	product	bond dissociation enthalpy (kJ/mol)
mercapto	CC(C)(C)N1CCOC(S)C1	CC(C)(C)N1[CH]COC(S)C1 + [H]	383.2
bromo	CC(C)(C)N1CCOC(Br)C1	CC(C)(C)N1[CH]COC(Br)C1 + [H]	384.6
carbamoyl	CC(C)(C)N1CCOC(C(N)=O)C1	CC(C)(C)N1[CH]COC(C(N)=O)C1 + [H]	384.7
acetyl	CC(=O)C1CN(C(C)(C)C)CCO1	CC(=O)C1CN(C(C)(C)C)[CH]CO1 + [H]	384.9
chloro	CC(C)(C)N1CCOC(Cl)C1	CC(C)(C)N1[CH]COC(Cl)C1 + [H]	385.2
isopropyl	CC(C)C1CN(C(C)(C)C)CCO1	CC(C)C1CN(C(C)(C)C)[CH]CO1 + [H]	385.2
amino	CC(C)(C)N1CCOC(N)C1	CC(C)(C)N1[CH]COC(N)C1 + [H]	385.3
H	CC(C)(C)N1CCOCC1	CC(C)(C)N1[CH]COCC1 + [H]	385.3
hydroxymethyl	CC(C)(C)N1CCOC(CO)C1	CC(C)(C)N1[CH]COC(CO)C1 + [H]	385.5
cyclopropyl	CC(C)(C)N1CCOC(C2CC2)C1	CC(C)(C)N1[CH]COC(C2CC2)C1 + [H]	385.8
aminomethyl	CC(C)(C)N1CCOC(CN)C1	CC(C)(C)N1[CH]COC(CN)C1 + [H]	386.7
hydroxy	CC(C)(C)N1CCOC(O)C1	CC(C)(C)N1[CH]COC(O)C1 + [H]	391.6

## Deprotonation enthalpy

substituent	molecule	product	deprotonation enthalpy (kJ/mol)
carboxy	O=C(NC(C(=O)O)C(=O)O)c1ccccc1	O=C(N[C-](C(=O)O)C(=O)O)c1ccccc1	1344.6
formyl	O=CC(NC(=O)c1ccccc1)C(=O)O	O=C[C-](NC(=O)c1ccccc1)C(=O)O	1346.1
carbamoyl	NC(=O)C(NC(=O)c1ccccc1)C(=O)O	NC(=O)[C-](NC(=O)c1ccccc1)C(=O)O	1383.8
cyano	N#CC(NC(=O)c1ccccc1)C(=O)O	N#C[C-](NC(=O)c1ccccc1)C(=O)O	1391.7
methylsulfonyl	CS(=O)(=O)C(NC(=O)c1ccccc1)C(=O)O	CS(=O)(=O)[C-](NC(=O)c1ccccc1)C(=O)O	1413.0
methylthio	CSC(NC(=O)c1ccccc1)C(=O)O	CS[C-](NC(=O)c1ccccc1)C(=O)O	1454.7
acetoxy	CC(=O)OC(NC(=O)c1ccccc1)C(=O)O	CC(=O)O[C-](NC(=O)c1ccccc1)C(=O)O	1489.3
dimethylamino	CN(C)C(NC(=O)c1ccccc1)C(=O)O	CN(C)[C-](NC(=O)c1ccccc1)C(=O)O	1493.7
methyl	CC(NC(=O)c1ccccc1)C(=O)O	C[C-](NC(=O)c1ccccc1)C(=O)O	1494.8
amino	NC(NC(=O)c1ccccc1)C(=O)O	N[C-](NC(=O)c1ccccc1)C(=O)O	1496.8
cyclopropyl	O=C(NC(C(=O)O)C1CC1)c1ccccc1	O=C(N[C-](C(=O)O)C1CC1)c1ccccc1	1506.6
hydroxy	O=C(NC(O)C(=O)O)c1ccccc1	O=C(N[C-](O)C(=O)O)c1ccccc1	1507.6